Reaction enthalpies from bond strengths, computed (isolated molecules, 298.15 K, bond dissociation enthalpies in kJ/mol, machine-learned potential, ±1.9 kJ/mol)

CNC(=O)CC=O + ammonia (N) -> formamide (NC=O) + N-methylacetamide (CNC(C)=O); broken C-C in CNC(=O)CC=O 337, N-H in ammonia (N) 449; formed C-N in formamide (NC=O) 416, C-H in N-methylacetamide (CNC(C)=O) 412; ΔH 786 - 828 = -42 kJ/mol